A distorted molecule: calculated positions (Å) and forces (eV/Å, ±0.009); atoms in the order of the SMILES, hydrogens last

OC/C=C/C=N/C1CC1

Energy above the relaxed shape: 0.283 eV

| atom | x (Å) | y (Å) | z (Å) | Fx (eV/Å) | Fy (eV/Å) | Fz (eV/Å) |
| --- | --- | --- | --- | --- | --- | --- |
| O1 | -0.231 | -4.643 | -0.445 | 0.293 | 0.018 | 0.615 |
| C2 | -1.006 | -3.545 | -0.941 | 1.539 | 0.535 | 0.852 |
| C3 | -0.185 | -2.276 | -0.925 | -0.235 | 0.370 | -0.241 |
| C4 | -0.555 | -1.167 | -0.250 | 1.023 | 0.028 | -0.406 |
| C5 | 0.244 | 0.072 | -0.231 | 1.179 | -2.311 | -1.888 |
| N6 | -0.081 | 1.101 | 0.372 | -2.078 | 0.945 | 1.739 |
| C7 | 0.716 | 2.229 | 0.334 | 0.814 | 0.890 | -1.119 |
| C8 | 0.003 | 3.605 | 0.328 | 1.208 | -1.527 | 0.799 |
| C9 | 0.792 | 3.066 | 1.538 | -1.520 | 0.701 | 0.500 |
| H10 | 0.134 | -4.435 | 0.444 | -0.586 | 0.019 | -1.086 |
| H11 | -1.280 | -3.802 | -1.946 | -0.223 | -0.218 | -0.358 |
| H12 | -1.860 | -3.382 | -0.319 | -0.812 | -0.049 | 0.196 |
| H13 | 0.721 | -2.278 | -1.542 | -0.237 | 0.037 | 0.342 |
| H14 | -1.446 | -1.133 | 0.331 | -0.665 | -0.115 | 0.371 |
| H15 | 1.177 | 0.049 | -0.833 | -0.210 | -0.113 | 0.154 |
| H16 | 1.618 | 2.116 | -0.284 | -0.165 | 0.326 | 0.181 |
| H17 | 0.488 | 4.361 | -0.250 | -0.063 | 0.312 | -0.266 |
| H18 | -1.067 | 3.561 | 0.385 | -0.131 | 0.117 | -0.049 |
| H19 | 0.140 | 2.767 | 2.371 | 0.600 | 0.063 | -0.386 |
| H20 | 1.702 | 3.572 | 1.795 | 0.274 | -0.031 | 0.046 |